Calculated positions (Å), a relaxed molecule. Atoms in no particular order

H1: at (-0.247, -2.688, -0.816)
O2: at (-1.153, 0.223, 1.734)
H3: at (1.993, 0.357, 1.077)
O4: at (0.323, 0.483, -2.630)
H5: at (1.529, -1.929, 0.569)
H6: at (1.183, 1.402, 3.283)
H7: at (-1.179, 0.266, -0.847)
N8: at (-0.407, -0.256, -3.245)
C9: at (0.415, 1.787, 2.610)
H10: at (-2.261, -1.125, -0.756)
H11: at (-0.425, 2.160, 3.188)
C12: at (-0.192, -1.638, -0.556)
H13: at (0.902, 0.897, -0.177)
H14: at (0.868, 2.594, 2.033)
C15: at (0.993, 0.209, 0.671)
C16: at (-0.036, 0.683, 1.693)
C17: at (0.806, -1.205, 0.215)
C18: at (-1.286, -0.783, -1.097)
O19: at (-0.422, -0.500, -4.418)
O20: at (-1.403, -0.934, -2.535)

Bonds of each atom but hydrogen, with their lengths:
O2: C16 1.209
O4: N8 1.207
N8: O4 1.207, O19 1.198, O20 1.398
C9: H6 1.091, H11 1.086, H14 1.091, C16 1.504
C12: H1 1.083, C17 1.333, C18 1.490
C15: H3 1.089, H13 1.096, C16 1.526, C17 1.497
C16: O2 1.209, C9 1.504, C15 1.526
C17: H5 1.083, C12 1.333, C15 1.497
C18: H7 1.084, H10 1.088, C12 1.490, O20 1.451
O19: N8 1.198
O20: N8 1.398, C18 1.451

Double bonds: O2=C16, O4=N8, C12=C17

SMILES: CC(=O)C/C=C\CO[N+](=O)[O-]

Atoms in the order of the SMILES: C9, C16, O2, C15, C17, C12, C18, O20, N8, O4, O19